Computed conformers (isolated molecules, atoms numbered as in the SMILES, hydrogens last, machine-learned potential, ±0.4 kJ/mol)

C=CC/C=C\[C@@H]1C[C@H]1OC(F)(F)F:

| conformer | shape | ΔE (kJ/mol) |
| --- | --- | --- |
| 1 | C1-C2-C3-C4 12°; C2-C3-C4-C5 -111°; C4-C5-C6-C7 -149°; C7-C8-O9-C10 153°; C8-O9-C10-F11 -66° | 0.0 |
| 2 | C1-C2-C3-C4 9°; C2-C3-C4-C5 -108°; C4-C5-C6-C7 122°; C7-C8-O9-C10 -85°; C8-O9-C10-F11 66° | 1.6 |
| 3 | C1-C2-C3-C4 -11°; C2-C3-C4-C5 109°; C4-C5-C6-C7 -45°; C7-C8-O9-C10 154°; C8-O9-C10-F11 56° | 1.8 |
| 4 | C1-C2-C3-C4 128°; C2-C3-C4-C5 -113°; C4-C5-C6-C7 115°; C7-C8-O9-C10 155°; C8-O9-C10-F11 179° | 3.4 |
| 5 | C1-C2-C3-C4 116°; C2-C3-C4-C5 116°; C4-C5-C6-C7 144°; C7-C8-O9-C10 152°; C8-O9-C10-F11 -70° | 6.1 |

C=CC/C=C/[C@@H]1C[C@@H]1c1ccc(C)cc1:

| conformer | shape | ΔE (kJ/mol) |
| --- | --- | --- |
| 1 | C1-C2-C3-C4 118°; C2-C3-C4-C5 114°; C4-C5-C6-C7 -150°; C7-C8-C9-C10 37° | 0.0 |
| 2 | C1-C2-C3-C4 13°; C2-C3-C4-C5 -111°; C4-C5-C6-C7 -12°; C7-C8-C9-C10 41° | 0.2 |
| 3 | C1-C2-C3-C4 -11°; C2-C3-C4-C5 114°; C4-C5-C6-C7 -150°; C7-C8-C9-C10 -141° | 0.4 |
| 4 | C1-C2-C3-C4 10°; C2-C3-C4-C5 -116°; C4-C5-C6-C7 -147°; C7-C8-C9-C10 35° | 1.0 |
| 5 | C1-C2-C3-C4 121°; C2-C3-C4-C5 -121°; C4-C5-C6-C7 -148°; C7-C8-C9-C10 -144° | 2.8 |

C=CC/C=C/[C@@H]1C[C@H]1c1ccc(C)cc1:

| conformer | shape | ΔE (kJ/mol) |
| --- | --- | --- |
| 1 | C1-C2-C3-C4 118°; C2-C3-C4-C5 118°; C4-C5-C6-C7 -144°; C7-C8-C9-C10 129° | 0.0 |
| 2 | C1-C2-C3-C4 10°; C2-C3-C4-C5 -116°; C4-C5-C6-C7 -147°; C7-C8-C9-C10 133° | 0.5 |
| 3 | C1-C2-C3-C4 -10°; C2-C3-C4-C5 118°; C4-C5-C6-C7 -19°; C7-C8-C9-C10 -149° | 0.6 |
| 4 | C1-C2-C3-C4 -121°; C2-C3-C4-C5 120°; C4-C5-C6-C7 -146°; C7-C8-C9-C10 129° | 2.1 |
| 5 | C1-C2-C3-C4 118°; C2-C3-C4-C5 119°; C4-C5-C6-C7 27°; C7-C8-C9-C10 133° | 6.6 |

C=CC/C=C\[C@@H]1C[C@@H]1c1ccc(C)cc1:

| conformer | shape | ΔE (kJ/mol) |
| --- | --- | --- |
| 1 | C1-C2-C3-C4 7°; C2-C3-C4-C5 -96°; C4-C5-C6-C7 -154°; C7-C8-C9-C10 -147° | 0.0 |
| 2 | C1-C2-C3-C4 9°; C2-C3-C4-C5 -99°; C4-C5-C6-C7 -154°; C7-C8-C9-C10 29° | 0.0 |
| 3 | C1-C2-C3-C4 -11°; C2-C3-C4-C5 105°; C4-C5-C6-C7 -149°; C7-C8-C9-C10 -149° | 1.8 |
| 4 | C1-C2-C3-C4 -117°; C2-C3-C4-C5 -108°; C4-C5-C6-C7 -151°; C7-C8-C9-C10 -149° | 2.0 |
| 5 | C1-C2-C3-C4 118°; C2-C3-C4-C5 -102°; C4-C5-C6-C7 -161°; C7-C8-C9-C10 -144° | 3.0 |

C=CC/C=C\[C@@H]1C[C@H]1c1ccc(C)cc1:

| conformer | shape | ΔE (kJ/mol) |
| --- | --- | --- |
| 1 | C1-C2-C3-C4 -9°; C2-C3-C4-C5 101°; C4-C5-C6-C7 -151°; C7-C8-C9-C10 32° | 0.0 |
| 2 | C1-C2-C3-C4 -120°; C2-C3-C4-C5 79°; C4-C5-C6-C7 144°; C7-C8-C9-C10 31° | 2.9 |
| 3 | C1-C2-C3-C4 116°; C2-C3-C4-C5 110°; C4-C5-C6-C7 145°; C7-C8-C9-C10 -149° | 5.4 |
| 4 | C1-C2-C3-C4 115°; C2-C3-C4-C5 118°; C4-C5-C6-C7 -54°; C7-C8-C9-C10 -149° | 7.2 |
| 5 | C1-C2-C3-C4 8°; C2-C3-C4-C5 -105°; C4-C5-C6-C7 -71°; C7-C8-C9-C10 -146° | 8.6 |

C=CC/C=C/[C@@H]1C[C@@H]1c1ccc(OC)cc1:

| conformer | shape | ΔE (kJ/mol) |
| --- | --- | --- |
| 1 | C1-C2-C3-C4 117°; C2-C3-C4-C5 115°; C4-C5-C6-C7 -147°; C7-C8-C9-C10 39°; C11-C12-O13-C14 0° | 0.0 |
| 2 | C1-C2-C3-C4 118°; C2-C3-C4-C5 115°; C4-C5-C6-C7 -149°; C7-C8-C9-C10 41°; C11-C12-O13-C14 -179° | 0.4 |
| 3 | C1-C2-C3-C4 -120°; C2-C3-C4-C5 13°; C4-C5-C6-C7 -148°; C7-C8-C9-C10 40°; C11-C12-O13-C14 1° | 0.5 |
| 4 | C1-C2-C3-C4 -117°; C2-C3-C4-C5 118°; C4-C5-C6-C7 -149°; C7-C8-C9-C10 42°; C11-C12-O13-C14 1° | 2.1 |
| 5 | C1-C2-C3-C4 -118°; C2-C3-C4-C5 116°; C4-C5-C6-C7 -151°; C7-C8-C9-C10 46°; C11-C12-O13-C14 -179° | 2.3 |